## Deprotonation enthalpies, computed (isolated molecules, 298.15 K, ±3 kJ/mol)

### CN(Cc1ccc(N)cc1)C(=O)CN

{"ion_formed": "CN(Cc1ccc([NH-])cc1)C(=O)CN", "atom": "N", "deprotonation_enthalpy_kj_per_mol": 1504}
{"ion_formed": "CN(Cc1ccc(N)cc1)C(=O)[CH-]N", "atom": "C", "deprotonation_enthalpy_kj_per_mol": 1556}
{"ion_formed": "CN(Cc1ccc(N)cc1)C(=O)C[NH-]", "atom": "N", "deprotonation_enthalpy_kj_per_mol": 1607}

### CN(Cc1ccc(N)cc1)C(=O)C[N+](=O)[O-]

{"ion_formed": "CN(Cc1ccc(N)cc1)C(=O)[CH-][N+](=O)[O-]", "atom": "C", "deprotonation_enthalpy_kj_per_mol": 1416}
{"ion_formed": "CN(Cc1ccc([NH-])cc1)C(=O)C[N+](=O)[O-]", "atom": "N", "deprotonation_enthalpy_kj_per_mol": 1487}